Conformers of COC(C)(C)CC=O, computed (isolated molecules, atoms numbered as in the SMILES, hydrogens last, ±0.1 kcal/mol)

| conformer | shape | relative energy (kcal/mol) |
| --- | --- | --- |
| 1 | C1-O2-C3-C4 66°; O2-C3-C6-C7 62°; C3-C6-C7-O8 120° | 0.00 |
| 2 | C1-O2-C3-C4 177°; O2-C3-C6-C7 -42°; C3-C6-C7-O8 125° | 0.18 |
| 3 | C1-O2-C3-C4 -62°; O2-C3-C6-C7 -180°; C3-C6-C7-O8 0° | 0.19 |
| 4 | C1-O2-C3-C4 -51°; O2-C3-C6-C7 174°; C3-C6-C7-O8 4° | 0.71 |
| 5 | C1-O2-C3-C4 54°; O2-C3-C6-C7 174°; C3-C6-C7-O8 102° | 1.18 |